Reaction thermochemistry, calculated (gas phase, 298.15 K, ±0.8 kcal/mol)

{"reaction": "c1scc(C2CC2)c1C1CC1 + ClCl (chlorine) ⇌ Clc1scc(C2CC2)c1C1CC1 + Cl (hydrogen chloride)", "type": "chlorination of the aromatic ring", "heat_of_reaction_kcal_per_mol": -25.4, "gibbs_energy_of_reaction_kcal_per_mol": -25.2}
{"reaction": "c1scc(C2CC2)c1C1CC1 + ClCl (chlorine) ⇌ ClC1(c2cscc2C2CC2)CC1 + Cl (hydrogen chloride)", "type": "chlorination of a saturated carbon", "heat_of_reaction_kcal_per_mol": -29.3, "gibbs_energy_of_reaction_kcal_per_mol": -28.7}
{"reaction": "C#Cc1c(Br)cccc1C(C)=O + [H][H] (hydrogen) ⇌ C=Cc1c(Br)cccc1C(C)=O", "type": "hydrogenation of the C#C bond to C=C", "heat_of_reaction_kcal_per_mol": -40.6, "gibbs_energy_of_reaction_kcal_per_mol": -32.0}
{"reaction": "C#Cc1c(Br)cccc1C(C)=O + ClCl (chlorine) ⇌ C#Cc1c(C(C)=O)ccc(Cl)c1Br + Cl (hydrogen chloride)", "type": "chlorination of the aromatic ring", "heat_of_reaction_kcal_per_mol": -26.6, "gibbs_energy_of_reaction_kcal_per_mol": -25.9}
{"reaction": "C#Cc1c(C#N)cccc1C(C)C + C (methane) ⇌ C#C (acetylene) + Cc1c(C#N)cccc1C(C)C", "type": "exchange of groups with methane", "heat_of_reaction_kcal_per_mol": 7.6, "gibbs_energy_of_reaction_kcal_per_mol": 7.6}
{"reaction": "C#Cc1c(C#N)cccc1C(C)C + O[N+](=O)[O-] (nitric acid) ⇌ C#Cc1c(C#N)ccc([N+](=O)[O-])c1C(C)C + O (water)", "type": "nitration of the aromatic ring with nitric acid", "heat_of_reaction_kcal_per_mol": -22.8, "gibbs_energy_of_reaction_kcal_per_mol": -21.2}
{"reaction": "C#Cc1c(C(=O)O)cccc1C(C)(C)C + O[N+](=O)[O-] (nitric acid) ⇌ C#Cc1c(C(C)(C)C)ccc([N+](=O)[O-])c1C(=O)O + O (water)", "type": "nitration of the aromatic ring with nitric acid", "heat_of_reaction_kcal_per_mol": -26.4, "gibbs_energy_of_reaction_kcal_per_mol": -24.8}
{"reaction": "C#Cc1c(C(=O)O)cccc1C(C)(C)C + CN (methylamine) ⇌ C#Cc1c(C(=O)NC)cccc1C(C)(C)C + O (water)", "type": "condensation of the acid with methylamine", "heat_of_reaction_kcal_per_mol": -8.8, "gibbs_energy_of_reaction_kcal_per_mol": -8.2}
{"reaction": "C#Cc1c(C2CC2)cccc1C(C)(C)C + [H][H] (hydrogen) ⇌ C#Cc1c(C(C)C)cccc1C(C)(C)C", "type": "opening of the three-membered ring with hydrogen", "heat_of_reaction_kcal_per_mol": -36.8, "gibbs_energy_of_reaction_kcal_per_mol": -28.5}
{"reaction": "C#Cc1c(C2CC2)cccc1C(C)(C)C + ClCl (chlorine) ⇌ C#Cc1c(C2CC2)ccc(Cl)c1C(C)(C)C + Cl (hydrogen chloride)", "type": "chlorination of the aromatic ring", "heat_of_reaction_kcal_per_mol": -19.3, "gibbs_energy_of_reaction_kcal_per_mol": -18.5}
{"reaction": "C#Cc1c(C2CC2)cccc1N(C)C + C (methane) ⇌ C#C (acetylene) + Cc1c(C2CC2)cccc1N(C)C", "type": "exchange of groups with methane", "heat_of_reaction_kcal_per_mol": 9.1, "gibbs_energy_of_reaction_kcal_per_mol": 9.3}
{"reaction": "C#Cc1c(C2CC2)cccc1N(C)C + O[N+](=O)[O-] (nitric acid) ⇌ C#Cc1c(C2CC2)ccc([N+](=O)[O-])c1N(C)C + O (water)", "type": "nitration of the aromatic ring with nitric acid", "heat_of_reaction_kcal_per_mol": -23.6, "gibbs_energy_of_reaction_kcal_per_mol": -22.9}
{"reaction": "C#Cc1c(CO)cccc1S(C)(=O)=O + ClCl (chlorine) ⇌ C#Cc1c(CO)cccc1S(=O)(=O)CCl + Cl (hydrogen chloride)", "type": "chlorination of a saturated carbon", "heat_of_reaction_kcal_per_mol": -23.3, "gibbs_energy_of_reaction_kcal_per_mol": -22.5}
{"reaction": "C#Cc1c(CO)cccc1S(C)(=O)=O ⇌ C#Cc1c(C=O)cccc1S(C)(=O)=O + [H][H] (hydrogen)", "type": "loss of hydrogen from the alcohol", "heat_of_reaction_kcal_per_mol": 16.6, "gibbs_energy_of_reaction_kcal_per_mol": 8.1}
{"reaction": "C#Cc1cccc(C#C)c1C(=O)O + [H][H] (hydrogen) ⇌ C#Cc1cccc(C=C)c1C(=O)O", "type": "hydrogenation of the C#C bond to C=C", "heat_of_reaction_kcal_per_mol": -41.7, "gibbs_energy_of_reaction_kcal_per_mol": -32.6}
{"reaction": "C#Cc1cccc(C#C)c1C(=O)O + CN (methylamine) ⇌ C#Cc1cccc(C#C)c1C(=O)NC + O (water)", "type": "condensation of the acid with methylamine", "heat_of_reaction_kcal_per_mol": -9.1, "gibbs_energy_of_reaction_kcal_per_mol": -8.6}
{"reaction": "C#Cc1cccc(C(C)(C)C)c1C(C)=O + [H][H] (hydrogen) ⇌ C=Cc1cccc(C(C)(C)C)c1C(C)=O", "type": "hydrogenation of the C#C bond to C=C", "heat_of_reaction_kcal_per_mol": -40.0, "gibbs_energy_of_reaction_kcal_per_mol": -30.9}
{"reaction": "C#Cc1cccc(C(C)(C)C)c1C(C)=O + C#N (hydrogen cyanide) ⇌ C#Cc1cccc(C(C)(C)C)c1C(C)(O)C#N", "type": "addition of hydrogen cyanide to the carbonyl group", "heat_of_reaction_kcal_per_mol": 3.9, "gibbs_energy_of_reaction_kcal_per_mol": 15.9}
{"reaction": "C#Cc1cccc(C(C)C)c1C#C + O[N+](=O)[O-] (nitric acid) ⇌ C#Cc1cc([N+](=O)[O-])cc(C(C)C)c1C#C + O (water)", "type": "nitration of the aromatic ring with nitric acid", "heat_of_reaction_kcal_per_mol": -30.1, "gibbs_energy_of_reaction_kcal_per_mol": -28.5}
{"reaction": "C#Cc1cccc(C(C)C)c1C#C + C (methane) ⇌ C#C (acetylene) + C#Cc1c(C)cccc1C(C)C", "type": "exchange of groups with methane", "heat_of_reaction_kcal_per_mol": 6.6, "gibbs_energy_of_reaction_kcal_per_mol": 6.4}
{"reaction": "C#Cc1cccc(C)c1Cl + O[N+](=O)[O-] (nitric acid) ⇌ C#Cc1ccc([N+](=O)[O-])c(C)c1Cl + O (water)", "type": "nitration of the aromatic ring with nitric acid", "heat_of_reaction_kcal_per_mol": -25.4, "gibbs_energy_of_reaction_kcal_per_mol": -24.3}
{"reaction": "C#Cc1cccc(C)c1Cl + C (methane) ⇌ C#C (acetylene) + Cc1cccc(C)c1Cl", "type": "exchange of groups with methane", "heat_of_reaction_kcal_per_mol": 6.2, "gibbs_energy_of_reaction_kcal_per_mol": 6.5}
{"reaction": "C#Cc1cccc(C=O)c1C(=O)OC + C (methane) ⇌ C#Cc1cccc(C)c1C(=O)OC + C=O (formaldehyde)", "type": "exchange of groups with methane", "heat_of_reaction_kcal_per_mol": 9.9, "gibbs_energy_of_reaction_kcal_per_mol": 8.4}
{"reaction": "C#Cc1cccc(C=O)c1C(=O)OC + NO (hydroxylamine) ⇌ C#Cc1cccc(C=NO)c1C(=O)OC + O (water)", "type": "oxime formation", "heat_of_reaction_kcal_per_mol": -13.4, "gibbs_energy_of_reaction_kcal_per_mol": -12.0}